Electron affinities of radicals (computed, gas phase, 298.15 K, ±2 kJ/mol)

radical	anion	electron affinity (kJ/mol)
C=C[CH]C(=O)CCC(=O)C=O	C=C[CH-]C(=O)CCC(=O)C=O	239
C=CCC(=O)C[CH]C(=O)C=O	C=CCC(=O)C[CH-]C(=O)C=O	241
C=CCC(=O)[CH]CC(=O)C=O	C=CCC(=O)[CH-]CC(=O)C=O	254